# Electron affinities of radicals, computed (isolated molecules, 298.15 K, machine-learned potential, ±2 kJ/mol)

radical: anion, electron affinity (kJ/mol)
- O=S(=O)(NC1CCCC2CCCOCC2[N]1)c1ccccc1: O=S(=O)(NC1CCCC2CCCOCC2[N-]1)c1ccccc1, 188
- C#CCNC(=O)[N]CCO: C#CCNC(=O)[N-]CCO, 285
- [O]CC(Cl)CCO: [O-]CC(Cl)CCO, 292
- C#CC[N]C(=O)NCCO: C#CC[N-]C(=O)NCCO, 300
- O=S(=O)([N]C1CCCC2CCCOCC2N1)c1ccccc1: O=S(=O)([N-]C1CCCC2CCCOCC2N1)c1ccccc1, 325
- [C]#CCNC(=O)NCCO: [C-]#CCNC(=O)NCCO, 354